Proton affinities of CC(=O)c1cccc(C(=O)CC(F)(F)F)c1 (calculated, gas phase, 298.15 K, from a machine-learned potential, ±3 kJ/mol):

ion formed: atom | proton affinity (kJ/mol)
CC(=[OH+])c1cccc(C(=O)CC(F)(F)F)c1: O | 838
CC(=O)c1cccc(C(=[OH+])CC(F)(F)F)c1: O | 826